# Bonds broken and formed (computed, isolated molecules, 298.15 K, bond dissociation enthalpies in kJ/mol, from a machine-learned potential, ±2 kJ/mol)

COC(=O)CC=CCCO + C -> COC(=O)CC=CCC(C)O + [H][H]: ΔH 38 kJ/mol
  broken: C-H in COC(=O)CC=CCCO 400, C-H in C 438
  formed: C-C in COC(=O)CC=CCC(C)O 365, H-H in [H][H] 435